# Vibrations, calculated (gas phase, harmonic)

## COC(=O)[C@H]1C[C@@H]1[Si](C)(C)C, C8H16O2Si

Vibrational wavenumbers, cm⁻¹: 21, 46, 71, 100, 145, 149, 162, 163, 170, 177, 188, 199, 221, 246, 304, 327, 361, 430, 593, 669, 676, 686, 702, 704, 762, 766, 787, 858, 862, 863, 869, 883, 936, 946, 1021, 1056, 1083, 1128, 1142, 1186, 1210, 1224, 1238, 1288, 1289, 1294, 1298, 1430, 1458, 1460, 1461, 1470, 1471, 1478, 1481, 1494, 1496, 1509, 1784, 3026, 3027, 3028, 3066, 3107, 3110, 3111, 3112, 3112, 3113, 3138, 3141, 3147, 3178, 3197, 3237
Zero-point energy: 142.0 kcal/mol
Entropy at 298.15 K (vibrations below 60 cm^-1 counted as 60): 508.7 J/(mol K)
Rotational constants (GHz): 1.821, 0.452, 0.434

## CON1CCO[C@H](N(C)C)C1, C7H16N2O2

Vibrational wavenumbers, cm⁻¹: 14, 63, 111, 144, 173, 211, 216, 241, 279, 297, 336, 361, 388, 436, 451, 507, 542, 606, 612, 833, 857, 893, 928, 982, 1012, 1072, 1073, 1078, 1094, 1119, 1120, 1144, 1155, 1183, 1194, 1203, 1217, 1233, 1257, 1304, 1308, 1328, 1345, 1378, 1382, 1413, 1434, 1444, 1465, 1478, 1487, 1492, 1493, 1500, 1508, 1509, 1513, 1517, 1528, 2995, 2996, 3000, 3004, 3006, 3020, 3022, 3083, 3092, 3095, 3097, 3115, 3116, 3122, 3135, 3139
Zero-point energy: 150.8 kcal/mol
Entropy at 298.15 K (vibrations below 60 cm^-1 counted as 60): 445.5 J/(mol K)
Rotational constants (GHz): 2.114, 0.649, 0.569

## O/C(=C/[C@H]1CO1)Cc1ccc(Cl)cc1, C11H11ClO2

Vibrational wavenumbers, cm⁻¹: 23, 27, 47, 74, 141, 152, 162, 248, 310, 321, 375, 393, 415, 425, 449, 484, 497, 520, 590, 642, 691, 737, 794, 815, 831, 843, 849, 869, 907, 945, 967, 980, 987, 1035, 1092, 1119, 1124, 1150, 1159, 1167, 1194, 1201, 1223, 1232, 1260, 1292, 1310, 1323, 1344, 1401, 1440, 1473, 1487, 1532, 1533, 1623, 1646, 1729, 3069, 3107, 3122, 3144, 3159, 3177, 3183, 3201, 3212, 3213, 3823
Zero-point energy: 123.0 kcal/mol
Entropy at 298.15 K (vibrations below 60 cm^-1 counted as 60): 480.7 J/(mol K)
Rotational constants (GHz): 1.146, 0.286, 0.244

## O/C(=C\[C@H]1CO1)Cc1ccc(Cl)cc1, C11H11ClO2

Vibrational wavenumbers, cm⁻¹: 31, 38, 45, 78, 128, 140, 228, 254, 298, 326, 367, 412, 416, 417, 458, 527, 582, 644, 670, 690, 742, 752, 777, 792, 827, 843, 862, 878, 916, 950, 963, 977, 982, 1037, 1084, 1106, 1120, 1120, 1164, 1173, 1184, 1196, 1200, 1233, 1280, 1312, 1322, 1338, 1395, 1425, 1437, 1453, 1482, 1524, 1534, 1622, 1649, 1733, 3039, 3080, 3119, 3142, 3180, 3181, 3208, 3212, 3213, 3221, 3591
Zero-point energy: 123.4 kcal/mol
Entropy at 298.15 K (vibrations below 60 cm^-1 counted as 60): 475.7 J/(mol K)
Rotational constants (GHz): 1.436, 0.248, 0.231

## CC(C)/C=C\c1cccc(C#N)c1, C12H13N

Vibrational wavenumbers, cm⁻¹: 33, 66, 72, 124, 151, 181, 215, 229, 252, 308, 335, 382, 395, 442, 462, 512, 531, 558, 616, 686, 707, 723, 766, 821, 845, 925, 932, 939, 941, 961, 977, 1000, 1003, 1015, 1111, 1137, 1141, 1172, 1189, 1198, 1250, 1272, 1313, 1336, 1344, 1358, 1402, 1419, 1446, 1458, 1493, 1496, 1509, 1514, 1520, 1623, 1649, 1694, 2280, 3029, 3031, 3060, 3102, 3108, 3114, 3118, 3126, 3158, 3182, 3201, 3212, 3216
Zero-point energy: 135.9 kcal/mol
Entropy at 298.15 K (vibrations below 60 cm^-1 counted as 60): 464.0 J/(mol K)
Rotational constants (GHz): 1.129, 0.511, 0.385

## O=C1CC(=O)N([C@H]2CO2)C(=O)N1, C6H6N2O4

Vibrational wavenumbers, cm⁻¹: 51, 76, 91, 136, 150, 195, 326, 390, 426, 430, 468, 527, 529, 614, 640, 676, 689, 746, 773, 853, 934, 943, 961, 993, 1087, 1138, 1148, 1168, 1189, 1216, 1272, 1309, 1313, 1379, 1423, 1427, 1444, 1462, 1538, 1773, 1800, 1823, 3062, 3136, 3147, 3188, 3239, 3605
Zero-point energy: 81.3 kcal/mol
Entropy at 298.15 K (vibrations below 60 cm^-1 counted as 60): 420.6 J/(mol K)
Rotational constants (GHz): 1.747, 0.775, 0.566